**Geometry and vibrations (calculated, isolated molecules, Å, at the energy minimum)**

**c1nc2c([nH]1)SCSC2, C5H6N2S2**

15
c1nc2c([nH]1)SCSC2
S -0.4102 0.2008 -2.4229
H -2.6614 -0.3925 -2.0088
H 1.8095 0.6506 3.0146
H 1.8448 0.2220 -1.7592
H -0.7077 0.8690 2.7387
S -2.0579 0.4230 0.1174
H 1.1478 -1.3704 -1.4818
C -0.4159 0.3586 0.6950
C 1.2784 0.4867 2.0935
C 0.9720 -0.3000 -1.3694
C 0.7620 0.0688 0.0575
N 1.8133 0.1472 0.9488
H -1.5535 -1.5180 -1.1982
N -0.0738 0.6254 1.9998
C -1.7475 -0.4713 -1.4250

Frequencies (harmonic, cm-1): 73, 184, 258, 270, 310, 327, 384, 487, 519, 652, 668, 686, 712, 746, 791, 816, 828, 923, 955, 1074, 1132, 1148, 1190, 1210, 1224, 1241, 1324, 1356, 1431, 1472, 1474, 1520, 1596, 3048, 3067, 3109, 3144, 3266, 3668
Zero-point energy: 2.993 eV
Entropy at 298.15 K (vibrations below 60 cm^-1 counted as 60): 368.7 J/(mol K)
Rotational constants (GHz): 2.111, 1.132, 0.766

**N/C=C\[C@H](C=O)c1ccc(N)cc1, C10H12N2O**

25
N/C=C\[C@H](C=O)c1ccc(N)cc1
H 3.5803 -0.3250 -3.4429
N -2.7670 0.0091 3.0878
C 0.5732 1.4658 -0.7330
C -1.6093 -0.7345 2.9801
H -3.2197 0.2672 2.2230
H 3.3959 1.3239 -3.4981
H -1.3634 -1.3260 3.8516
C -1.0079 0.1455 0.7175
H 0.1401 -1.3027 1.9857
C 1.9080 -0.8207 -1.5361
H -1.9602 -1.3639 -0.6075
O -3.3379 -0.1124 0.1618
C -0.7605 -0.7100 1.9385
H -1.3161 1.1481 1.0273
C 0.1700 0.2366 -0.2153
H -3.4116 -0.2967 3.7933
C 0.8566 -0.9039 -0.6340
N 3.4034 0.5088 -2.9081
C 2.3068 0.4150 -2.0482
H 0.0558 2.3664 -0.4282
H 0.5713 -1.8758 -0.2514
C -2.1944 -0.4843 0.0179
H 2.4286 -1.7191 -1.8423
C 1.6283 1.5604 -1.6303
H 1.9298 2.5284 -2.0092

Frequencies (harmonic, cm-1): 42, 68, 77, 132, 160, 197, 227, 242, 275, 338, 383, 394, 398, 417, 442, 531, 538, 580, 628, 630, 648, 659, 715, 741, 823, 831, 842, 877, 950, 957, 972, 982, 1032, 1048, 1074, 1097, 1103, 1146, 1194, 1201, 1220, 1254, 1298, 1307, 1328, 1351, 1363, 1404, 1430, 1474, 1559, 1632, 1658, 1667, 1676, 1710, 1749, 2942, 3036, 3166, 3169, 3182, 3184, 3186, 3215, 3538, 3567, 3669, 3682
Zero-point energy: 5.592 eV
Entropy at 298.15 K (vibrations below 60 cm^-1 counted as 60): 459.9 J/(mol K)
Rotational constants (GHz): 2.113, 0.374, 0.361

**CCOC(=O)CS, C4H8O2S**

15
CCOC(=O)CS
H -3.1073 -1.6319 0.8437
H -1.3714 -2.5621 -0.8965
S -2.0604 -2.2555 1.3957
C 0.5539 1.3102 -0.2441
C 1.9677 1.6509 0.1473
C -0.8255 -0.5785 -0.3626
O 0.3734 -0.1010 -0.0111
O -1.6971 0.0815 -0.8692
H 2.6796 1.0874 -0.4521
C -0.9662 -2.0404 -0.0341
H 0.3553 1.5168 -1.2939
H 2.1434 1.4279 1.1974
H -0.1804 1.8517 0.3500
H -0.0088 -2.4698 0.2446
H 2.1440 2.7128 -0.0151

Frequencies (harmonic, cm-1): 20, 73, 122, 190, 214, 262, 281, 370, 425, 602, 728, 758, 815, 845, 881, 969, 1024, 1079, 1148, 1175, 1189, 1256, 1306, 1338, 1405, 1436, 1473, 1496, 1508, 1528, 1790, 2707, 3054, 3071, 3095, 3115, 3135, 3144, 3164
Zero-point energy: 3.235 eV
Entropy at 298.15 K (vibrations below 60 cm^-1 counted as 60): 384.7 J/(mol K)
Rotational constants (GHz): 4.978, 1.005, 0.921